**Computed isomers (gas phase, 298.15 K)**

**C16H22N2O2 (±4 kJ/mol)**

{"isomer": "O=C(N[C@@H]1CNCC[C@@H]2CCOC[C@H]21)c1ccccc1", "delta_h_relative_to_the_lowest_isomer_listed_kj_per_mol": 0.0}
{"isomer": "O=C(Nc1cccnc1)[C@@]12CCCCC[C@@H]1COCC2", "delta_h_relative_to_the_lowest_isomer_listed_kj_per_mol": 4.7}
{"isomer": "O=C(N[C@@H]1CCC[C@@H]2CCC[C@@]23CC[C@@H]13)c1ncco1", "delta_h_relative_to_the_lowest_isomer_listed_kj_per_mol": 40.7}
{"isomer": "c1ccc(CCN2C[C@@H]3OCC[C@@]34OCCC[C@@H]24)nc1", "delta_h_relative_to_the_lowest_isomer_listed_kj_per_mol": 77.1}
{"isomer": "CC(C)c1cccc(/N=N/[C@@H]2CCOC[C@H](C=O)C2)c1", "delta_h_relative_to_the_lowest_isomer_listed_kj_per_mol": 175.7}

**C12H20N2O (±1 kJ/mol)**

{"isomer": "CC(C)(CC#N)[C@@H]1CO[C@H]2NCC[C@H]2C1", "delta_h_relative_to_the_lowest_isomer_listed_kj_per_mol": 0.0}
{"isomer": "CC(C)(CC#N)[C@@H]1CO[C@@H]2NCC[C@@H]2C1", "delta_h_relative_to_the_lowest_isomer_listed_kj_per_mol": 14.6}
{"isomer": "CC(C)(CC#N)[C@@H]1CO[C@H]2NCC[C@@H]2C1", "delta_h_relative_to_the_lowest_isomer_listed_kj_per_mol": 24.3}
{"isomer": "CC(C)(CC#N)[C@@H]1CO[C@@H]2NCC[C@H]2C1", "delta_h_relative_to_the_lowest_isomer_listed_kj_per_mol": 40.7}

**C3H7BN6O3 (±1 kJ/mol)**

{"isomer": "O/N=C\\NCn1nnnc1B(O)O", "delta_h_relative_to_the_lowest_isomer_listed_kj_per_mol": 0.0}
{"isomer": "O/N=C/NCn1nnnc1B(O)O", "delta_h_relative_to_the_lowest_isomer_listed_kj_per_mol": 7.3}